Conformers of NCCCOc1ncncc1F (calculated, isolated molecules, atoms numbered as in the SMILES, hydrogens last, machine-learned potential, ±0.1 kcal/mol)

conformer	shape	energy above the lowest (kcal/mol)
1	H13-N1-C2-C3 55°; N1-C2-C3-C4 62°; C2-C3-C4-O5 68°; C3-C4-O5-C6 -102°; C4-O5-C6-N7 1°	0.00
2	H13-N1-C2-C3 -79°; N1-C2-C3-C4 53°; C2-C3-C4-O5 49°; C3-C4-O5-C6 80°; C4-O5-C6-N7 3°	0.31
3	H13-N1-C2-C3 -164°; N1-C2-C3-C4 -59°; C2-C3-C4-O5 -59°; C3-C4-O5-C6 -179°; C4-O5-C6-N7 -1°	0.35
4	H13-N1-C2-C3 -68°; N1-C2-C3-C4 -62°; C2-C3-C4-O5 179°; C3-C4-O5-C6 81°; C4-O5-C6-N7 2°	0.55
5	H13-N1-C2-C3 -175°; N1-C2-C3-C4 62°; C2-C3-C4-O5 179°; C3-C4-O5-C6 -179°; C4-O5-C6-N7 0°	0.60